Enthalpies of isomers, computed (gas phase, 298.15 K)

**C6H6F3NO4 (±1 kJ/mol)**

isomer	ΔH relative to the lowest isomer listed (kJ/mol)
O=C1[C@H](OC(F)(F)F)CC[C@@H]1[N+](=O)[O-]	2
O=C1[C@H](OC(F)(F)F)CC[C@H]1[N+](=O)[O-]	0

**C13H21NO2S2 (±1.2 kJ/mol)**

isomer	ΔH relative to the lowest isomer listed (kJ/mol)
CC(=O)N[C@H]1C[C@H]1SC[C@@H]1CCSCC[C@H]1C=O	24
CC(=O)N[C@H]1C[C@H]1SC[C@H]1CCSCC[C@@H]1C=O	9
CC(=O)N[C@H]1C[C@H]1SC[C@@H]1CCSCC[C@@H]1C=O	9
CC(=O)N[C@H]1C[C@@H]1SC[C@H]1CCSCC[C@H]1C=O	0

**C6H10F3NO (±2 kJ/mol)**

isomer	ΔH relative to the lowest isomer listed (kJ/mol)
CN(C)/C=C/OCC(F)(F)F	123
CCN(C)/C=C/OC(F)(F)F	74
CN(/C=C/CO)CC(F)(F)F	70
CN(C)CC(=O)CC(F)(F)F	27
CN(CC(F)F)C(=O)CCF	0

**C11H13NO3 (±1 kJ/mol)**

isomer	ΔH relative to the lowest isomer listed (kJ/mol)
C=CO[C@H](/C=C/NC(C)=O)c1ccco1	6
C=CO[C@H](/C=C\NC(C)=O)c1ccco1	0

**C9H12O4 (±1 kJ/mol)**

isomer	ΔH relative to the lowest isomer listed (kJ/mol)
CC(=O)[C@H]1C[C@@H](C(=O)O)CCC1=O	3
CC(=O)[C@H]1C[C@H](C(=O)O)CCC1=O	0

**C10H10BrCl (±0.9 kJ/mol)**

isomer	ΔH relative to the lowest isomer listed (kJ/mol)
Clc1ccc([C@H]2CC[C@H]2Br)cc1	10
Clc1ccc([C@H]2CC[C@@H]2Br)cc1	0

**C7H12N2O2 (±0.9 kJ/mol)**

isomer	ΔH relative to the lowest isomer listed (kJ/mol)
CC(=O)NC/C=C/CC(N)=O	4
CC(=O)NC/C=C\CC(N)=O	0

**C12H13NO2S (±1.1 kJ/mol)**

isomer	ΔH relative to the lowest isomer listed (kJ/mol)
CS[C@H]1C(=O)NC(=O)[C@H]1c1ccc(C)cc1	5
CS[C@H]1C(=O)NC(=O)[C@@H]1c1ccc(C)cc1	0